# Vibrations (calculated, gas phase, harmonic)

## CC(=O)COC(=O)Cc1ccc([N+](=O)[O-])cc1, C11H11NO5

Vibrational wavenumbers, cm⁻¹: 11, 22, 40, 54, 56, 74, 105, 120, 143, 218, 231, 284, 296, 333, 348, 386, 417, 449, 462, 492, 528, 570, 620, 640, 672, 695, 720, 764, 828, 830, 849, 853, 874, 882, 936, 953, 977, 984, 996, 1037, 1089, 1106, 1122, 1134, 1184, 1200, 1210, 1223, 1253, 1301, 1333, 1346, 1379, 1387, 1393, 1410, 1449, 1464, 1466, 1476, 1486, 1539, 1585, 1654, 1657, 1794, 1811, 3045, 3056, 3069, 3111, 3115, 3128, 3169, 3187, 3197, 3236, 3236
Zero-point energy: 132.6 kcal/mol
Entropy at 298.15 K (vibrations below 60 cm^-1 counted as 60): 543.8 J/(mol K)
Rotational constants (GHz): 1.396, 0.173, 0.162

## CC(=O)COC(=O)Cc1cccs1, C9H10O3S

Vibrational wavenumbers, cm⁻¹: 20, 34, 38, 46, 84, 116, 185, 232, 254, 288, 311, 378, 457, 490, 501, 510, 562, 581, 660, 697, 711, 760, 781, 807, 830, 863, 873, 910, 920, 959, 1006, 1058, 1074, 1098, 1102, 1132, 1208, 1252, 1279, 1292, 1308, 1338, 1381, 1395, 1397, 1458, 1469, 1475, 1477, 1484, 1576, 1780, 1800, 3044, 3082, 3092, 3114, 3145, 3156, 3167, 3210, 3226, 3256
Zero-point energy: 110.3 kcal/mol
Entropy at 298.15 K (vibrations below 60 cm^-1 counted as 60): 480.7 J/(mol K)
Rotational constants (GHz): 1.176, 0.472, 0.417

## CC(=O)NCC(=O)OCC(=O)O, C6H9NO5

Vibrational wavenumbers, cm⁻¹: 18, 38, 42, 50, 72, 106, 114, 173, 248, 280, 293, 350, 440, 449, 500, 532, 579, 624, 636, 641, 661, 730, 880, 900, 994, 1012, 1026, 1058, 1062, 1092, 1168, 1186, 1237, 1248, 1277, 1304, 1335, 1398, 1419, 1443, 1472, 1481, 1491, 1500, 1556, 1744, 1807, 1847, 3055, 3060, 3093, 3095, 3143, 3153, 3157, 3642, 3774
Zero-point energy: 101.0 kcal/mol
Entropy at 298.15 K (vibrations below 60 cm^-1 counted as 60): 484.2 J/(mol K)
Rotational constants (GHz): 2.856, 0.350, 0.340

## CC(=O)NCC(=O)OCC1CC1, C8H13NO3

Vibrational wavenumbers, cm⁻¹: 20, 40, 51, 61, 75, 87, 122, 172, 235, 258, 274, 346, 371, 450, 464, 543, 596, 623, 641, 706, 783, 816, 852, 889, 940, 951, 997, 1005, 1020, 1026, 1044, 1059, 1062, 1087, 1139, 1182, 1206, 1216, 1228, 1244, 1246, 1279, 1321, 1376, 1401, 1420, 1449, 1478, 1480, 1492, 1499, 1502, 1522, 1554, 1742, 1787, 3057, 3059, 3081, 3091, 3139, 3141, 3149, 3154, 3156, 3177, 3237, 3252, 3636
Zero-point energy: 131.2 kcal/mol
Entropy at 298.15 K (vibrations below 60 cm^-1 counted as 60): 488.7 J/(mol K)
Rotational constants (GHz): 2.723, 0.343, 0.328

## CC(=O)NCC(=O)OCC=O, C6H9NO4

Vibrational wavenumbers, cm⁻¹: 21, 41, 45, 74, 94, 115, 160, 173, 252, 287, 302, 375, 444, 488, 578, 624, 637, 673, 744, 798, 873, 913, 996, 1013, 1025, 1062, 1097, 1116, 1186, 1236, 1248, 1277, 1303, 1387, 1401, 1406, 1422, 1464, 1481, 1490, 1500, 1556, 1743, 1796, 1812, 2945, 3056, 3060, 3065, 3094, 3125, 3146, 3149, 3642
Zero-point energy: 97.2 kcal/mol
Entropy at 298.15 K (vibrations below 60 cm^-1 counted as 60): 465.5 J/(mol K)
Rotational constants (GHz): 3.012, 0.451, 0.440

## CC(=O)NCC(=O)OCCN, C6H12N2O3

Vibrational wavenumbers, cm⁻¹: 25, 47, 71, 77, 98, 107, 150, 241, 272, 325, 335, 354, 378, 451, 464, 515, 594, 619, 652, 748, 851, 872, 882, 900, 943, 1002, 1017, 1058, 1063, 1075, 1147, 1154, 1225, 1242, 1282, 1308, 1312, 1386, 1391, 1407, 1411, 1425, 1466, 1481, 1488, 1493, 1497, 1546, 1680, 1746, 1802, 3038, 3061, 3074, 3088, 3092, 3138, 3148, 3149, 3150, 3496, 3579, 3662
Zero-point energy: 121.2 kcal/mol
Entropy at 298.15 K (vibrations below 60 cm^-1 counted as 60): 465.7 J/(mol K)
Rotational constants (GHz): 1.884, 0.717, 0.599